# Reaction enthalpies from bond strengths, calculated (isolated molecules, 298.15 K, bond dissociation enthalpies in kJ/mol, ±2 kJ/mol)

CN=CF + chloromethane, CCl -> fluoromethane, CF + CN=CCl
Broken: F-C in CN=CF 493.2, C-Cl in chloromethane, CCl 349.7
Formed: F-C in fluoromethane, CF 461.5, C-Cl in CN=CCl 362.1
ΔH = 842.9 - 823.6 = 19.3 kJ/mol

N#CCCC=O + chlorine, ClCl -> hydrogen chloride, Cl + N#CCC(Cl)C=O
Broken: H-C in N#CCCC=O 388.9, Cl-Cl in chlorine, ClCl 242.0
Formed: H-Cl in hydrogen chloride, Cl 431.1, C-Cl in N#CCC(Cl)C=O 306.6
ΔH = 630.9 - 737.7 = -106.8 kJ/mol

CC(=O)OC1COC(C(F)(F)F)C1 + ammonia, N -> NC(F)(F)F + CC(=O)OC1CCOC1
Broken: C-C in CC(=O)OC1COC(C(F)(F)F)C1 396.2, N-H in ammonia, N 448.6
Formed: C-N in NC(F)(F)F 436.3, C-H in CC(=O)OC1CCOC1 393.9
ΔH = 844.8 - 830.2 = 14.6 kJ/mol

Cc1ccc(C=CF)cc1 + hydrogen fluoride, F -> Cc1ccc(F)cc1 + C=CF
Broken: C-C in Cc1ccc(C=CF)cc1 501.0, F-H in hydrogen fluoride, F 570.3
Formed: C-F in Cc1ccc(F)cc1 529.7, C-H in C=CF 482.2
ΔH = 1071.3 - 1011.9 = 59.4 kJ/mol